Computed conformers (isolated molecules, atoms numbered as in the SMILES, hydrogens last, from a machine-learned potential, ±0.1 kcal/mol)

**N[C@H](CO)N(N)[C@](Oc1nnsn1)(OC(F)(F)F)S(N)(=O)=O**

| conformer | shape | relative energy (kcal/mol) |
| --- | --- | --- |
| 1 | H23-N1-C2-C3 176°; N1-C2-C3-O4 -50°; C2-C3-O4-H28 -62°; N1-C2-N5-N6 100°; C2-N5-N6-H29 -145°; hydrogen bond N20-H···N10 2.10 Å | 0.00 |
| 2 | H23-N1-C2-C3 -135°; N1-C2-C3-O4 -40°; C2-C3-O4-H28 -55°; N1-C2-N5-N6 59°; C2-N5-N6-H29 163°; hydrogen bond N6-H···N13 2.29 Å; hydrogen bond N20-H···N10 2.26 Å | 0.15 |
| 3 | H23-N1-C2-C3 180°; N1-C2-C3-O4 -46°; C2-C3-O4-H28 92°; N1-C2-N5-N6 83°; C2-N5-N6-H29 -58°; hydrogen bond N20-H···N10 2.28 Å | 0.47 |
| 4 | H23-N1-C2-C3 68°; N1-C2-C3-O4 -66°; C2-C3-O4-H28 176°; N1-C2-N5-N6 53°; C2-N5-N6-H29 -149°; hydrogen bond N20-H···N10 2.07 Å | 5.10 |

**C[S@](=O)[C@H](F)C[Si](C)(C)C**

| conformer | shape | relative energy (kcal/mol) |
| --- | --- | --- |
| 1 | C1-S2-C4-F5 -57°; S2-C4-C6-Si7 -69°; C4-C6-Si7-C8 90° | 0.00 |
| 2 | C1-S2-C4-F5 -64°; S2-C4-C6-Si7 178°; C4-C6-Si7-C8 45° | 0.30 |
| 3 | C1-S2-C4-F5 -165°; S2-C4-C6-Si7 161°; C4-C6-Si7-C8 -77° | 1.37 |
| 4 | C1-S2-C4-F5 -67°; S2-C4-C6-Si7 79°; C4-C6-Si7-C8 -51° | 1.46 |

**C[S@](=O)[C@@H](F)C[Si](C)(C)C**

| conformer | shape | relative energy (kcal/mol) |
| --- | --- | --- |
| 1 | C1-S2-C4-F5 -71°; S2-C4-C6-Si7 64°; C4-C6-Si7-C8 152° | 0.00 |
| 2 | C1-S2-C4-F5 45°; S2-C4-C6-Si7 -173°; C4-C6-Si7-C8 -43° | 0.10 |
| 3 | C1-S2-C4-F5 38°; S2-C4-C6-Si7 67°; C4-C6-Si7-C8 170° | 0.12 |
| 4 | C1-S2-C4-F5 -64°; S2-C4-C6-Si7 167°; C4-C6-Si7-C8 -176° | 0.29 |
| 5 | C1-S2-C4-F5 177°; S2-C4-C6-Si7 -163°; C4-C6-Si7-C8 -44° | 1.38 |

**C#CCc1cccc(COC(C)=O)c1**

| conformer | shape | relative energy (kcal/mol) |
| --- | --- | --- |
| 1 | C2-C3-C4-C5 -72°; C7-C8-C9-O10 -80°; C8-C9-O10-C11 -84°; C9-O10-C11-C12 176° | 0.00 |
| 2 | C2-C3-C4-C5 92°; C7-C8-C9-O10 96°; C8-C9-O10-C11 -86°; C9-O10-C11-C12 177° | 0.17 |
| 3 | C2-C3-C4-C5 -85°; C7-C8-C9-O10 87°; C8-C9-O10-C11 87°; C9-O10-C11-C12 -176° | 0.19 |
| 4 | C2-C3-C4-C5 87°; C7-C8-C9-O10 -98°; C8-C9-O10-C11 85°; C9-O10-C11-C12 -177° | 0.22 |
| 5 | C2-C3-C4-C5 -85°; C7-C8-C9-O10 92°; C8-C9-O10-C11 -87°; C9-O10-C11-C12 176° | 0.23 |

**Nc1cccc2cnc(C[C@H]3CCCCCOC3)nc12**

| conformer | shape | relative energy (kcal/mol) |
| --- | --- | --- |
| 1 | H21-N1-C2-C3 -165°; N8-C9-C10-C11 -65°; C9-C10-C11-C12 172° | 0.00 |
| 2 | H21-N1-C2-C3 -165°; N8-C9-C10-C11 105°; C9-C10-C11-C12 173° | 0.29 |
| 3 | H21-N1-C2-C3 29°; N8-C9-C10-C11 -107°; C9-C10-C11-C12 69° | 0.35 |
| 4 | H21-N1-C2-C3 -29°; N8-C9-C10-C11 -142°; C9-C10-C11-C12 64° | 0.42 |
| 5 | H21-N1-C2-C3 -29°; N8-C9-C10-C11 -90°; C9-C10-C11-C12 -68° | 0.48 |

**CC(C)/C=C(\O)CC(=O)O**

| conformer | shape | relative energy (kcal/mol) |
| --- | --- | --- |
| 1 | C1-C2-C4-C5 -121°; C4-C5-O6-H19 153°; C4-C5-C7-C8 -131°; C5-C7-C8-O9 -38°; C7-C8-O10-H22 178°; hydrogen bond O6-H···O9 1.92 Å | 0.00 |
| 2 | C1-C2-C4-C5 62°; C4-C5-O6-H19 156°; C4-C5-C7-C8 -131°; C5-C7-C8-O9 -43°; C7-C8-O10-H22 179°; hydrogen bond O6-H···O9 1.92 Å | 1.72 |
| 3 | C1-C2-C4-C5 -119°; C4-C5-O6-H19 159°; C4-C5-C7-C8 -117°; C5-C7-C8-O9 116°; C7-C8-O10-H22 178° | 1.97 |
| 4 | C1-C2-C4-C5 -110°; C4-C5-O6-H19 155°; C4-C5-C7-C8 -132°; C5-C7-C8-O9 -38°; C7-C8-O10-H22 178°; hydrogen bond O6-H···O9 1.90 Å | 2.81 |
| 5 | C1-C2-C4-C5 -120°; C4-C5-O6-H19 -3°; C4-C5-C7-C8 122°; C5-C7-C8-O9 133°; C7-C8-O10-H22 -179° | 2.83 |